Conformers (calculated, gas phase, atoms numbered as in the SMILES, hydrogens last, ±0.1 kcal/mol)

**C=C[C@H](Br)S/C=C\c1ccc(C(F)(F)F)cc1**

conformer: shape | ΔE (kcal/mol)
1: C1-C2-C3-Br4 -116°; C2-C3-S5-C6 -175°; C3-S5-C6-C7 165°; C6-C7-C8-C9 -158°; C10-C11-C12-F13 -59° | 0.00
2: C1-C2-C3-Br4 -117°; C2-C3-S5-C6 -178°; C3-S5-C6-C7 162°; C6-C7-C8-C9 -161°; C10-C11-C12-F13 19° | 0.03
3: C1-C2-C3-Br4 -115°; C2-C3-S5-C6 -177°; C3-S5-C6-C7 173°; C6-C7-C8-C9 -176°; C10-C11-C12-F13 -171° | 0.16
4: C1-C2-C3-Br4 4°; C2-C3-S5-C6 60°; C3-S5-C6-C7 166°; C6-C7-C8-C9 -155°; C10-C11-C12-F13 -11° | 0.24
5: C1-C2-C3-Br4 134°; C2-C3-S5-C6 65°; C3-S5-C6-C7 170°; C6-C7-C8-C9 24°; C10-C11-C12-F13 174° | 0.55

**CC[C@@H]1C[C@](NC(=O)Nc2nc[nH]n2)([Si](C)(C)C)C1**

1: C1-C2-C3-C4 -68°; C4-C5-N6-C7 168°; C5-N6-C7-O8 1°; N6-C7-N9-C10 -2°; C7-N9-C10-N11 -177°; hydrogen bond N6-H···N14 1.98 Å | 0.00
2: C1-C2-C3-C4 -68°; C4-C5-N6-C7 -75°; C5-N6-C7-O8 -3°; N6-C7-N9-C10 -2°; C7-N9-C10-N11 -178°; hydrogen bond N6-H···N14 1.98 Å | 0.01
3: C1-C2-C3-C4 -68°; C4-C5-N6-C7 -74°; C5-N6-C7-O8 -4°; N6-C7-N9-C10 -7°; C7-N9-C10-N11 9°; hydrogen bond N6-H···N11 1.98 Å | 0.12
4: C1-C2-C3-C4 -68°; C4-C5-N6-C7 -61°; C5-N6-C7-O8 2°; N6-C7-N9-C10 2°; C7-N9-C10-N11 179°; hydrogen bond N6-H···N14 1.97 Å | 0.57

**CC[C@@H]1C[C@@](NC(=O)Nc2nc[nH]n2)([Si](C)(C)C)C1**

1: C1-C2-C3-C4 173°; C4-C5-N6-C7 -52°; C5-N6-C7-O8 0°; N6-C7-N9-C10 -1°; C7-N9-C10-N11 -180°; hydrogen bond N6-H···N14 1.95 Å | 0.00
2: C1-C2-C3-C4 172°; C4-C5-N6-C7 -167°; C5-N6-C7-O8 -7°; N6-C7-N9-C10 -5°; C7-N9-C10-N11 -177°; hydrogen bond N6-H···N14 1.99 Å | 0.64
3: C1-C2-C3-C4 172°; C4-C5-N6-C7 -168°; C5-N6-C7-O8 -6°; N6-C7-N9-C10 -3°; C7-N9-C10-N11 -2°; hydrogen bond N6-H···N11 1.99 Å | 0.75
4: C1-C2-C3-C4 54°; C4-C5-N6-C7 50°; C5-N6-C7-O8 -1°; N6-C7-N9-C10 -2°; C7-N9-C10-N11 -179°; hydrogen bond N6-H···N14 1.97 Å | 2.03
5: C1-C2-C3-C4 174°; C4-C5-N6-C7 -155°; C5-N6-C7-O8 -1°; N6-C7-N9-C10 -1°; C7-N9-C10-N11 2°; hydrogen bond N6-H···N11 1.96 Å | 2.73

**C=C/C=C(/Oc1ccccc1)C(=O)N(C)C**

1: C1-C2-C3-C4 -178°; C3-C4-O5-C6 134°; C4-O5-C6-C7 157°; C3-C4-C12-O13 -49°; C4-C12-N14-C15 171° | 0.00
2: C1-C2-C3-C4 -178°; C3-C4-O5-C6 12°; C4-O5-C6-C7 71°; C3-C4-C12-O13 -63°; C4-C12-N14-C15 174° | 2.32

**C[S@](=O)[C@H](N)C(=O)NCC1CCC1**

1: C1-S2-C4-N5 -62°; S2-C4-N5-H18 115°; S2-C4-C6-O7 132°; C4-C6-N8-C9 -180°; C6-N8-C9-C10 89°; hydrogen bond N5-H···O7 2.08 Å; hydrogen bond N8-H···O3 1.98 Å | 0.00
2: C1-S2-C4-N5 -62°; S2-C4-N5-H18 -122°; S2-C4-C6-O7 127°; C4-C6-N8-C9 174°; C6-N8-C9-C10 -149°; hydrogen bond N5-H···O7 2.08 Å; hydrogen bond N8-H···O3 1.99 Å | 0.05
3: C1-S2-C4-N5 75°; S2-C4-N5-H18 54°; S2-C4-C6-O7 -36°; C4-C6-N8-C9 175°; C6-N8-C9-C10 -86° | 1.22
4: C1-S2-C4-N5 77°; S2-C4-N5-H18 136°; S2-C4-C6-O7 -60°; C4-C6-N8-C9 -179°; C6-N8-C9-C10 -97°; hydrogen bond N5-H···O3 2.04 Å; hydrogen bond N8-H···N5 2.16 Å | 1.41
5: C1-S2-C4-N5 75°; S2-C4-N5-H18 54°; S2-C4-C6-O7 -36°; C4-C6-N8-C9 175°; C6-N8-C9-C10 -85° | 1.80

**CCCCC(F)(F)F**

1: C1-C2-C3-C4 -180°; C2-C3-C4-C5 -180°; C3-C4-C5-F6 -60° | 0.00
2: C1-C2-C3-C4 -64°; C2-C3-C4-C5 -177°; C3-C4-C5-F6 180° | 0.55
3: C1-C2-C3-C4 -57°; C2-C3-C4-C5 -64°; C3-C4-C5-F6 -171° | 1.32
4: C1-C2-C3-C4 -99°; C2-C3-C4-C5 64°; C3-C4-C5-F6 -70° | 3.33